# Effects of one substituent (computed, gas phase, 298.15 K, machine-learned potential, ±2 kJ/mol)

## Bond dissociation enthalpy

| substituent | molecule | product | bond dissociation enthalpy (kJ/mol) |
| --- | --- | --- | --- |
| acetamido | CC(=O)NCCCCOC(C)=O | CC(=O)NCCC[CH]OC(C)=O + [H] | 422 |
| benzyl | CC(=O)OCCCCCc1ccccc1 | CC(=O)O[CH]CCCCc1ccccc1 + [H] | 416 |
| hydroxy | CC(=O)OCCCCO | CC(=O)O[CH]CCCO + [H] | 408 |
| hydroxymethyl | CC(=O)OCCCCCO | CC(=O)O[CH]CCCCO + [H] | 420 |
| ethyl | CCCCCCOC(C)=O | CCCCC[CH]OC(C)=O + [H] | 411 |
| methylsulfonyl | CC(=O)OCCCCS(C)(=O)=O | CC(=O)O[CH]CCCS(C)(=O)=O + [H] | 417 |
| amino | CC(=O)OCCCCN | CC(=O)O[CH]CCCN + [H] | 410 |
| fluoro | CC(=O)OCCCCF | CC(=O)O[CH]CCCF + [H] | 411 |
| ethynyl | C#CCCCCOC(C)=O | C#CCCC[CH]OC(C)=O + [H] | 410 |
| aminomethyl | CC(=O)OCCCCCN | CC(=O)O[CH]CCCCN + [H] | 411 |
| isopropyl | CC(=O)OCCCCC(C)C | CC(=O)O[CH]CCCC(C)C + [H] | 410 |
| methoxy | COCCCCOC(C)=O | COCCC[CH]OC(C)=O + [H] | 411 |
| acetoxy | CC(=O)OCCCCOC(C)=O | CC(=O)O[CH]CCCOC(C)=O + [H] | 412 |
| chloro | CC(=O)OCCCCCl | CC(=O)O[CH]CCCCl + [H] | 410 |
| phenyl | CC(=O)OCCCCc1ccccc1 | CC(=O)O[CH]CCCc1ccccc1 + [H] | 409 |
| methyl | CCCCCOC(C)=O | CCCC[CH]OC(C)=O + [H] | 409 |
| carboxy | CC(=O)OCCCCC(=O)O | CC(=O)O[CH]CCCC(=O)O + [H] | 403 |
| dimethylamino | CC(=O)OCCCCN(C)C | CC(=O)O[CH]CCCN(C)C + [H] | 409 |
| acetyl | CC(=O)CCCCOC(C)=O | CC(=O)CCC[CH]OC(C)=O + [H] | 412 |
| methylthio | CSCCCCOC(C)=O | CSCCC[CH]OC(C)=O + [H] | 411 |

| substituent | molecule | product | bond dissociation enthalpy (kJ/mol) |
| --- | --- | --- | --- |
| trifluoromethyl | O=C(NCO)NCC(F)(F)F | O=C(N[CH]O)NCC(F)(F)F + [H] | 405 |
| carboxy | O=C(O)CNC(=O)NCO | O=C(O)CNC(=O)N[CH]O + [H] | 398 |
| isopropyl | CC(C)CNC(=O)NCO | CC(C)CNC(=O)N[CH]O + [H] | 398 |
| fluoro | O=C(NCO)NCF | O=C(N[CH]O)NCF + [H] | 398 |
| acetyl | CC(=O)CNC(=O)NCO | CC(=O)CNC(=O)N[CH]O + [H] | 396 |
| cyano | N#CCNC(=O)NCO | N#CCNC(=O)N[CH]O + [H] | 400 |
| carbamoyl | NC(=O)CNC(=O)NCO | NC(=O)CNC(=O)N[CH]O + [H] | 400 |
| tert-butyl | CC(C)(C)CNC(=O)NCO | CC(C)(C)CNC(=O)N[CH]O + [H] | 404 |
| aminomethyl | NCCNC(=O)NCO | NCCNC(=O)N[CH]O + [H] | 408 |
| ethyl | CCCNC(=O)NCO | CCCNC(=O)N[CH]O + [H] | 407 |
| ethynyl | C#CCNC(=O)NCO | C#CCNC(=O)N[CH]O + [H] | 399 |
| methyl | CCNC(=O)NCO | CCNC(=O)N[CH]O + [H] | 398 |
| formyl | O=CCNC(=O)NCO | O=CCNC(=O)N[CH]O + [H] | 397 |
| acetoxy | CC(=O)OCNC(=O)NCO | CC(=O)OCNC(=O)N[CH]O + [H] | 397 |
| cyclopropyl | O=C(NCO)NCC1CC1 | O=C(N[CH]O)NCC1CC1 + [H] | 398 |
| chloro | O=C(NCO)NCCl | O=C(N[CH]O)NCCl + [H] | 400 |
| bromo | O=C(NCO)NCBr | O=C(N[CH]O)NCBr + [H] | 407 |
| hydroxymethyl | O=C(NCO)NCCO | O=C(N[CH]O)NCCO + [H] | 397 |
| H | CNC(=O)NCO | CNC(=O)N[CH]O + [H] | 399 |
| dimethylamino | CN(C)CNC(=O)NCO | CN(C)CNC(=O)N[CH]O + [H] | 393 |

## Deprotonation enthalpy

| substituent | molecule | product | deprotonation enthalpy (kJ/mol) |
| --- | --- | --- | --- |
| cyano | N#CCNC(=O)c1cccc(S)c1 | N#C[CH-]NC(=O)c1cccc(S)c1 | 1483 |
| nitro | O=C(NC[N+](=O)[O-])c1cccc(S)c1 | O=C(N[CH-][N+](=O)[O-])c1cccc(S)c1 | 1422 |
| carboxy | O=C(O)CNC(=O)c1cccc(S)c1 | O=C(O)[CH-]NC(=O)c1cccc(S)c1 | 1469 |
| acetyl | CC(=O)CNC(=O)c1cccc(S)c1 | CC(=O)[CH-]NC(=O)c1cccc(S)c1 | 1454 |
| formyl | O=CCNC(=O)c1cccc(S)c1 | O=C[CH-]NC(=O)c1cccc(S)c1 | 1443 |
| methoxycarbonyl | COC(=O)CNC(=O)c1cccc(S)c1 | COC(=O)[CH-]NC(=O)c1cccc(S)c1 | 1482 |
| methylsulfonyl | CS(=O)(=O)CNC(=O)c1cccc(S)c1 | CS(=O)(=O)[CH-]NC(=O)c1cccc(S)c1 | 1494 |
| carbamoyl | NC(=O)CNC(=O)c1cccc(S)c1 | NC(=O)[CH-]NC(=O)c1cccc(S)c1 | 1492 |